Heart of single atoms of Li, Li20, computed

Start (Å):
Li (-0.01, 2.00, -0.03); Li (0.93, 3.73, 0.03); Li (2.42, 4.62, 0.16); Li (4.34, 4.49, -0.07); Li (5.74, 3.22, -0.02); Li (6.19, 1.48, 0.06); Li (5.80, -0.35, 0.10); Li (4.36, -1.80, 0.06); Li (3.08, -3.17, 0.02); Li (1.83, -4.45, -0.01); Li (0.47, -5.79, -0.05); Li (-1.64, -4.31, -0.07); Li (-3.23, -3.15, 0.11); Li (-4.46, -1.83, 0.14); Li (-5.70, -0.44, 0.06); Li (-6.28, 1.54, 0.12); Li (-5.80, 3.30, -0.01); Li (-4.47, 4.44, 0.12); Li (-2.49, 4.63, 0.03); Li (-0.88, 3.69, -0.03)

Relaxed: Li20
Energy released: 2821 kJ/mol, ±2%

Relaxed positions (Å):
Li (-1.51, -0.37, 0.88); Li (0.35, 1.43, -0.93); Li (-0.53, 2.35, 1.55); Li (2.48, 2.90, 0.99); Li (5.55, 2.85, 0.72); Li (3.55, 0.98, -0.78); Li (4.34, 0.39, 1.80); Li (1.44, -0.15, 1.11); Li (3.47, -2.11, 0.03); Li (1.53, -1.07, -1.77); Li (2.18, -3.95, -2.06); Li (0.24, -2.82, 0.01); Li (-2.90, -2.83, 0.24); Li (-1.54, -0.93, -1.67); Li (-4.33, -0.17, -0.45); Li (-3.54, 1.62, 1.76); Li (-5.36, 2.95, -0.17); Li (-2.80, 4.42, 0.79); Li (0.03, 4.26, -0.53); Li (-2.48, 2.10, -0.78)

Heated to 2200 K, 1.5 ps at each temperature: Li13, Li3, Li2 and 2 Li

---

Star of single atoms of C, Cl and Mg, C7Cl6Mg7

Start (Å):
C -0.02 6.95 -0.04
Mg -1.34 3.15 0.04
C -1.84 1.28 -0.02
Cl -2.40 -0.77 0.04
Mg -3.17 -2.45 0.04
C -3.64 -4.40 -0.01
Cl -1.86 -3.95 -0.12
Mg -0.23 -2.79 -0.00
C 1.40 -1.54 -0.06
Cl 3.10 -0.42 0.03
Mg 4.68 0.71 0.03
C 6.30 1.98 -0.11
Cl 2.98 2.00 0.14
Mg 1.02 1.99 -0.01
C -3.03 2.10 0.11
Cl -5.02 2.22 -0.03
Mg -4.74 0.67 -0.01
C 1.83 -4.00 -0.10
Cl 3.34 -5.20 0.00
Mg 2.98 -2.56 -0.02

Relaxed: C7Cl6Mg7
Energy released: 955 kcal/mol, ±2%

Relaxed positions (Å):
C 0.49 4.02 -0.93
Mg -0.92 2.76 -0.16
C 0.84 1.52 0.78
Cl -2.92 -2.16 2.11
Mg -4.90 -1.66 0.49
C -6.24 -3.32 0.33
Cl -4.34 -4.34 -0.37
Mg -2.32 -3.81 0.44
C 0.28 -1.96 -0.32
Cl 2.68 0.95 -1.91
Mg 4.83 0.78 -0.58
C 6.55 0.35 -1.60
Cl 4.39 2.91 0.40
Mg 2.20 2.90 -0.34
C -0.22 0.87 0.92
Cl -3.43 -0.05 -0.51
Mg -1.47 -0.81 0.62
C -0.64 -2.78 -0.16
Cl 3.75 -0.78 0.88
Mg 1.72 -0.41 -0.17

---

Stick-man of single atoms of C and O, C13O6

Start (Å):
O (1.22, 0.09, 0.02); C (0.75, 1.13, 0.02); C (-0.58, 1.25, -0.02); C (-1.14, -0.04, -0.02); C (-0.58, -1.17, -0.02); C (0.61, -1.24, -0.01); C (0.06, -2.60, -0.09); C (-0.05, -3.76, 0.02); O (0.03, -5.20, 0.05); C (-3.14, -1.41, 0.03); O (-1.86, -1.86, 0.01); C (2.12, -0.90, 0.07); O (3.04, 0.00, -0.06); O (-2.07, -8.78, 0.04); C (-1.53, -7.79, 0.03); C (-0.90, -6.65, 0.01); C (0.95, -6.73, -0.03); C (1.45, -7.65, 0.06); O (2.30, -8.75, -0.06)

Relaxed: C7O2, C4O2 and 2 CO
Energy released: 871 kcal/mol, ±2%

Heated to 2200 K, 1.5 ps at each temperature: C7O2, C3O and 3 CO

---

Tree of single atoms of N, N12

Start (Å):
N 0.05 -0.15 0.04
N 0.03 1.52 -0.05
N -0.01 2.90 0.04
N -0.05 4.44 -0.02
N -0.03 5.81 0.06
N 0.05 7.39 -0.01
N -3.11 3.12 0.00
N -1.59 2.44 0.11
N 1.57 2.53 0.05
N 3.10 3.10 -0.06
N -2.17 5.61 0.06
N 2.08 5.74 0.04

Relaxed: 2 N3, 2 N2 and 2 N
Energy released: 676 kcal/mol, ±2%

Heated to 2200 K, 1.5 ps at each temperature: 5 N2 and 2 N